## Computed electron affinities of radicals (gas phase, 298.15 K, machine-learned potential, ±2 kJ/mol)

{"radical": "[CH2]S(=O)(=O)OCC=CCC", "anion": "[CH2-]S(=O)(=O)OCC=CCC", "electron_affinity_kj_per_mol": 235}
{"radical": "CC=CCP([O])(=O)O", "anion": "CC=CCP(=O)([O-])O", "electron_affinity_kj_per_mol": 409}